Computed conformers (gas phase, atoms numbered as in the SMILES, hydrogens last, ±0.4 kJ/mol)

Cc1ccc([C@@H](O)/C=C\C(=O)[SiH3])cc1:

conformer,shape,relative energy (kJ/mol)
1,C4-C5-C6-O7 176°; C5-C6-O7-H21 -167°; C5-C6-C8-C9 164°; C8-C9-C10-O11 24°; hydrogen bond O7-H···O11 2.00 Å,0.0
2,C4-C5-C6-O7 142°; C5-C6-O7-H21 -55°; C5-C6-C8-C9 98°; C8-C9-C10-O11 -19°,2.2
3,C4-C5-C6-O7 140°; C5-C6-O7-H21 -54°; C5-C6-C8-C9 95°; C8-C9-C10-O11 -13°,2.6
4,C4-C5-C6-O7 -44°; C5-C6-O7-H21 -54°; C5-C6-C8-C9 91°; C8-C9-C10-O11 -8°,2.7
5,C4-C5-C6-O7 164°; C5-C6-O7-H21 72°; C5-C6-C8-C9 -82°; C8-C9-C10-O11 -13°; hydrogen bond O7-H···O11 1.77 Å,6.2

O=C(O)[C@@H]1CNC[C@@H](CCN(B(O)O)[C@@]2(F)CNCO2)C1:

conformer,shape,relative energy (kJ/mol)
1,O1-C2-O3-H22 -178°; O1-C2-C4-C5 -151°; C7-C8-C9-C10 -73°; C8-C9-C10-N11 -64°; C9-C10-N11-B12 -84°; C2 on C4 axial; C9 on C8 equatorial; hydrogen bond O3-H···N6 1.78 Å,0.0
2,O1-C2-O3-H22 179°; O1-C2-C4-C5 65°; C7-C8-C9-C10 -64°; C8-C9-C10-N11 170°; C9-C10-N11-B12 -75°; C2 on C4 equatorial; C9 on C8 axial; hydrogen bond O13-H···O20 1.87 Å,29.9
3,O1-C2-O3-H22 1°; O1-C2-C4-C5 -41°; C7-C8-C9-C10 -165°; C8-C9-C10-N11 -177°; C9-C10-N11-B12 -87°; C2 on C4 axial; C9 on C8 equatorial,32.5
4,O1-C2-O3-H22 179°; O1-C2-C4-C5 119°; C7-C8-C9-C10 60°; C8-C9-C10-N11 175°; C9-C10-N11-B12 -92°; C2 on C4 axial; C9 on C8 equatorial,54.6

O=C(O)[C@@H]1CNC[C@H](CCN(B(O)O)[C@@]2(F)CNCO2)C1:

conformer,shape,relative energy (kJ/mol)
1,O1-C2-O3-H22 0°; O1-C2-C4-C5 -107°; C7-C8-C9-C10 61°; C8-C9-C10-N11 61°; C9-C10-N11-B12 70°; C2 on C4 equatorial; C9 on C8 equatorial,0.0
2,O1-C2-O3-H22 0°; O1-C2-C4-C5 -108°; C7-C8-C9-C10 69°; C8-C9-C10-N11 -180°; C9-C10-N11-B12 97°; C2 on C4 equatorial; C9 on C8 equatorial,7.4
3,O1-C2-O3-H22 179°; O1-C2-C4-C5 104°; C7-C8-C9-C10 173°; C8-C9-C10-N11 179°; C9-C10-N11-B12 90°; C2 on C4 equatorial; C9 on C8 equatorial,13.5
4,O1-C2-O3-H22 1°; O1-C2-C4-C5 36°; C7-C8-C9-C10 -66°; C8-C9-C10-N11 174°; C9-C10-N11-B12 -84°; C2 on C4 equatorial; C9 on C8 equatorial,28.2

O=C(O)[C@@H]1CNC[C@H](CCN(B(O)O)[C@]2(F)CNCO2)C1:

conformer,shape,relative energy (kJ/mol)
1,O1-C2-O3-H22 5°; O1-C2-C4-C5 -19°; C7-C8-C9-C10 171°; C8-C9-C10-N11 -179°; C9-C10-N11-B12 -90°; C2 on C4 axial; C9 on C8 axial,0.0
2,O1-C2-O3-H22 0°; O1-C2-C4-C5 -111°; C7-C8-C9-C10 66°; C8-C9-C10-N11 176°; C9-C10-N11-B12 -100°; C2 on C4 equatorial; C9 on C8 equatorial,7.1
3,O1-C2-O3-H22 1°; O1-C2-C4-C5 24°; C7-C8-C9-C10 78°; C8-C9-C10-N11 69°; C9-C10-N11-B12 78°; C2 on C4 equatorial; C9 on C8 equatorial,16.7
4,O1-C2-O3-H22 180°; O1-C2-C4-C5 -116°; C7-C8-C9-C10 -67°; C8-C9-C10-N11 176°; C9-C10-N11-B12 -83°; C2 on C4 equatorial; C9 on C8 equatorial,18.0
5,O1-C2-O3-H22 180°; O1-C2-C4-C5 12°; C7-C8-C9-C10 -180°; C8-C9-C10-N11 -53°; C9-C10-N11-B12 -70°; C2 on C4 equatorial; C9 on C8 equatorial,27.3

CC(C)(C)CC(=O)OC(=O)CC(F)F:

conformer,shape,relative energy (kJ/mol)
1,C1-C2-C5-C6 178°; C2-C5-C6-O7 88°; C5-C6-O8-C9 145°; C6-O8-C9-O10 -27°; O8-C9-C11-C12 160°,0.0
2,C1-C2-C5-C6 -58°; C2-C5-C6-O7 -83°; C5-C6-O8-C9 175°; C6-O8-C9-O10 139°; O8-C9-C11-C12 -147°,2.0
3,C1-C2-C5-C6 62°; C2-C5-C6-O7 -1°; C5-C6-O8-C9 171°; C6-O8-C9-O10 145°; O8-C9-C11-C12 -148°,2.6
4,C1-C2-C5-C6 174°; C2-C5-C6-O7 79°; C5-C6-O8-C9 175°; C6-O8-C9-O10 120°; O8-C9-C11-C12 178°,5.6
5,C1-C2-C5-C6 -66°; C2-C5-C6-O7 82°; C5-C6-O8-C9 173°; C6-O8-C9-O10 -179°; O8-C9-C11-C12 179°,7.1

C[Si](C)(COC(F)(F)F)[C@@H]1CCc2ccoc2C1:

conformer,shape,relative energy (kJ/mol)
1,C1-Si2-C4-O5 176°; Si2-C4-O5-C6 -179°; C4-O5-C6-F7 61°; C1-Si2-C10-C11 56°,0.0
2,C1-Si2-C4-O5 66°; Si2-C4-O5-C6 178°; C4-O5-C6-F7 180°; C1-Si2-C10-C11 -178°,0.2
3,C1-Si2-C4-O5 180°; Si2-C4-O5-C6 -180°; C4-O5-C6-F7 61°; C1-Si2-C10-C11 -70°,0.2
4,C1-Si2-C4-O5 -173°; Si2-C4-O5-C6 180°; C4-O5-C6-F7 61°; C1-Si2-C10-C11 175°,1.4
5,C1-Si2-C4-O5 58°; Si2-C4-O5-C6 180°; C4-O5-C6-F7 -60°; C1-Si2-C10-C11 -56°,1.7